# Geometry (computed, gas phase, Å, at the energy minimum)

31
C11H14O4S2
O 1.261 0.083 -2.810
C -0.567 -1.449 -0.823
H -0.480 -1.844 5.155
S -0.927 1.544 -2.510
C 1.426 1.859 -0.083
H -1.766 -1.040 -2.563
C -0.718 -1.181 -2.302
C -0.191 -1.801 1.929
H 1.254 2.350 -3.032
C -1.337 -1.167 1.460
C 0.582 -2.079 -0.335
H -0.999 -0.490 4.128
H 1.338 -2.423 -1.029
H -0.302 -1.994 -2.894
C 0.770 -2.258 1.022
H -2.400 -0.490 -0.268
H 1.798 2.201 0.880
H 0.595 1.170 0.056
S 0.861 3.319 -0.897
C -0.872 -1.572 4.181
C -1.512 -0.996 0.087
O 1.978 4.195 -1.092
H 2.223 1.409 -0.668
C 0.381 2.764 -2.530
O -0.314 3.789 -0.226
H -2.093 -0.803 2.138
O 0.085 -2.021 3.239
H -1.835 -2.060 4.026
H 1.652 -2.750 1.406
C 0.073 0.071 -2.610
H 0.036 3.664 -3.035

Structure: COc1ccc(CC(=O)SCS(C)(=O)=O)cc1

24
C11H10N2O
N 1.302 -2.833 -4.413
H -2.290 1.660 -0.575
C 1.621 -0.534 -1.788
H -0.718 -2.179 0.808
C 1.150 -2.338 -3.378
C -1.538 2.377 -0.273
H 0.235 -0.628 2.504
C -0.065 -1.716 0.079
H -1.402 3.249 -0.895
C -0.802 2.186 0.820
C -0.931 0.988 1.700
H -0.391 -3.241 -1.400
H -0.053 2.914 1.113
C 0.347 0.131 1.728
C 1.431 0.055 -0.547
H 1.944 0.978 -0.311
N -1.117 1.472 3.105
H -1.795 0.378 1.428
O -2.058 0.964 3.662
C 0.114 -2.317 -1.157
C 0.589 -0.526 0.400
C 0.960 -1.723 -2.096
H 2.276 -0.082 -2.518
H 1.191 0.765 2.003

Structure: C=C[C@@H](Cc1ccc(C#N)cc1)N=O

29
C12H14O3
C 0.231 1.015 -0.926
O 1.977 2.623 0.596
H -1.133 2.711 -2.864
H -1.000 -3.543 -0.120
C 0.747 0.603 0.300
H 3.201 1.397 3.824
O -1.950 -0.183 -3.547
H -1.605 -1.716 -1.683
C -2.083 -2.726 1.554
C 0.416 -0.647 0.814
H 0.255 1.983 -3.660
C 2.951 1.924 2.911
C -0.825 1.908 -3.534
C -1.198 0.567 -2.958
H -1.918 -2.045 2.388
C -0.945 -1.078 -1.109
C -0.827 -2.834 0.690
C -0.434 -1.503 0.112
H -2.365 -3.697 1.956
H 3.844 2.128 2.326
H -1.316 2.024 -4.494
C -0.619 0.174 -1.635
C 1.653 1.539 1.016
O 2.076 1.049 2.191
H 0.829 -0.957 1.764
H 2.448 2.862 3.131
H 0.512 1.989 -1.298
H -2.918 -2.342 0.969
H -0.004 -3.226 1.289

Structure: CCc1cc(C(C)=O)cc(C(=O)OC)c1

16
C6H8O2
C 0.805 -0.221 0.236
H -0.190 -1.991 0.906
H -1.073 -1.116 -0.323
O 1.614 -2.475 -1.376
H -1.778 0.749 0.098
O 2.127 -0.489 0.429
H -0.652 3.539 0.635
C -1.380 2.764 0.438
C -1.007 1.485 0.288
H -0.288 -3.093 -1.447
C 0.456 -2.393 -1.033
C 0.369 1.042 0.369
H 1.123 1.793 0.571
C -0.071 -1.412 -0.020
H -2.416 3.057 0.367
H 2.360 -1.237 -0.138

Structure: C=C/C=C(/O)CC=O

16
C6H8O2
H 1.127 1.240 1.528
C -0.022 0.404 0.280
C -1.177 0.502 1.232
C -0.067 -0.337 -0.838
H -1.609 0.008 3.357
H -1.944 -0.227 0.979
O 0.282 0.631 3.137
C 1.023 -0.429 -1.789
H -0.977 -0.885 -1.046
H -1.644 1.493 1.152
C -0.808 0.355 2.685
H 1.796 -1.195 -3.599
H 0.072 -1.708 -3.176
O 1.064 1.174 0.565
H 1.922 0.125 -1.550
C 0.962 -1.150 -2.916

Structure: C=C/C=C(\O)CC=O

19
C8H7NO3
C -0.138 0.080 0.235
H 1.829 0.187 -3.497
H -0.522 0.553 -1.678
N 0.107 -0.006 -1.119
H 0.146 -0.330 -3.656
C 0.115 -0.347 2.627
C -1.281 0.997 0.530
C 1.085 -0.750 -1.744
C 0.520 -0.550 1.233
C -1.672 1.194 1.933
O 1.866 -1.448 -1.134
C -1.020 0.564 2.917
H -2.502 1.864 2.106
C 1.116 -0.596 -3.242
H 1.462 -1.528 -3.677
O -1.862 1.559 -0.384
H 1.345 -1.216 1.044
O 0.689 -0.910 3.546
H -1.280 0.681 3.959

Structure: CC(=O)NC1=CC(=O)C=CC1=O